Bonds broken and formed (computed, isolated molecules, 298.15 K, bond dissociation enthalpies in kJ/mol, machine-learned potential, ±3 kJ/mol)

CCc1ccnc(Cc2ccccc2)c1 + S → SCc1ccccc1 + CCc1ccncc1: ΔH 37.4 kJ/mol
  broken: C-C in CCc1ccnc(Cc2ccccc2)c1 366.1, S-H in S 380.5
  formed: C-S in SCc1ccccc1 260.7, C-H in CCc1ccncc1 448.5

CSC1CCCOC1C=O + C → CSC1CCCOC1C + C=O: ΔH 31.0 kJ/mol
  broken: C-C in CSC1CCCOC1C=O 332.5, C-H in C 438.0
  formed: C-C in CSC1CCCOC1C 371.0, C-H in C=O 368.5

COC(=O)c1cccc2cc(O)[nH]c12 + C → COC(=O)c1cccc2cc(OC)[nH]c12 + [H][H]: ΔH 90.7 kJ/mol
  broken: O-H in COC(=O)c1cccc2cc(O)[nH]c12 297.4, C-H in C 438.0
  formed: O-C in COC(=O)c1cccc2cc(OC)[nH]c12 209.3, H-H in [H][H] 435.4